Distorted molecules, calculated positions (Å), displacements from the relaxed shape (Å), forces (eV/Å, ±0.009) and work on the way back, half of force times distance (eV). Atoms in the order of the SMILES, hydrogens last

N#CCC/C(S)=N/O:

atom	x (Å)	y (Å)	z (Å)	dx (Å)	dy (Å)	dz (Å)	Fx (eV/Å)	Fy (eV/Å)	Fz (eV/Å)	work (eV)
N1	-2.073	3.487	0.551	-0.063	0.105	-0.008	5.790	-8.831	-5.288	0.625
C2	-1.426	2.454	-0.048	0.038	-0.013	-0.160	-7.229	10.116	5.990	0.682
C3	-0.980	1.207	-0.566	-0.223	-0.095	-0.149	14.756	10.861	5.465	2.568
C4	-0.203	0.561	0.483	-0.025	0.116	-0.233	-0.884	-4.005	8.120	1.167
C5	0.483	-0.703	0.120	-0.111	0.017	-0.053	4.952	6.339	-1.982	0.168
S6	2.198	-0.379	-0.563	0.030	-0.029	-0.059	-0.702	-0.635	-0.193	-0.004
N7	0.064	-1.807	0.228	0.031	0.062	-0.001	-5.436	-3.949	1.642	0.207
O8	0.680	-2.742	-0.436	-0.146	0.135	-0.105	0.649	-5.749	-0.552	0.406
H9	0.036	1.607	-1.001	0.002	-0.040	0.080	-2.292	-0.860	-1.894	0.061
H10	-1.618	0.741	-0.911	-0.166	0.032	0.100	-10.389	-8.385	-6.975	-0.379
H11	-0.987	0.110	1.244	-0.005	0.053	-0.093	0.983	0.678	-1.142	-0.069
H12	0.461	1.028	1.378	-0.012	-0.028	0.036	-1.285	0.278	-2.988	0.050
H13	2.482	-1.649	-1.005	0.060	-0.059	-0.072	-0.313	0.866	0.336	0.047
H14	0.211	-3.664	-0.214	-0.079	-0.003	-0.021	1.400	3.276	-0.540	0.055

Sum of the work: 5.585 eV. Energy above the relaxed shape: 5.717 eV

CP(C)(=O)C[C@@H](O)CC(F)(F)F:

atom	x (Å)	y (Å)	z (Å)	dx (Å)	dy (Å)	dz (Å)	Fx (eV/Å)	Fy (eV/Å)	Fz (eV/Å)	work (eV)
C1	-1.630	1.294	-1.400	0.000	0.000	0.000	0.021	0.002	-0.006	0.000
P2	-0.146	1.658	-0.449	0.000	0.000	0.000	-0.028	-0.105	0.122	0.000
C3	-0.628	2.939	0.715	0.000	0.000	0.000	1.666	-5.011	3.124	0.000
O4	1.018	2.014	-1.297	0.000	0.000	0.000	0.042	0.032	-0.040	0.000
C5	0.177	0.180	0.545	0.000	0.000	0.000	0.020	0.006	-0.036	0.000
C6	0.947	-0.854	-0.285	0.000	0.000	0.000	-0.007	-0.030	0.003	0.000
O7	2.232	-0.375	-0.608	0.000	0.000	0.000	-0.002	0.042	-0.016	0.000
C8	1.193	-2.162	0.456	0.000	0.000	0.000	-0.035	0.014	-0.012	0.000
C9	-0.023	-3.017	0.670	0.000	0.000	0.000	0.012	0.004	-0.015	0.000
F10	-0.701	-3.225	-0.468	0.000	0.000	0.000	0.002	0.006	0.009	0.000
F11	-0.893	-2.479	1.542	0.000	0.000	0.000	-0.006	0.000	0.000	0.000
F12	0.312	-4.216	1.154	0.000	0.000	0.000	0.002	-0.014	0.012	0.000
H13	-2.473	1.057	-0.753	0.000	0.000	0.000	-0.001	0.000	0.008	0.000
H14	-1.870	2.163	-2.009	0.000	0.000	0.000	-0.011	-0.003	-0.009	0.000
H15	-1.433	0.452	-2.061	0.000	0.000	0.000	-0.006	0.014	0.007	0.000
H16	0.230	3.182	1.340	0.000	0.000	0.000	0.014	-0.086	0.043	0.000
H17	-0.887	3.722	0.227	0.035	-0.106	0.066	-1.743	5.240	-3.256	0.416
H18	-1.455	2.611	1.344	0.000	0.000	0.000	0.044	-0.075	0.032	0.000
H19	0.796	0.467	1.398	0.000	0.000	0.000	-0.009	-0.001	0.002	0.000
H20	-0.765	-0.221	0.922	0.000	0.000	0.000	-0.005	0.000	0.002	0.000
H21	0.383	-1.078	-1.199	0.000	0.000	0.000	0.006	0.003	0.008	0.000
H22	2.111	0.501	-1.015	0.000	0.000	0.000	0.008	-0.031	0.016	0.000
H23	1.896	-2.749	-0.132	0.000	0.000	0.000	0.010	-0.009	-0.013	0.000
H24	1.646	-1.968	1.427	0.000	0.000	0.000	0.007	0.003	0.015	0.000

Sum of the work: 0.416 eV. Energy above the relaxed shape: 0.367 eV